Effects of one substituent (calculated, gas phase, 298.15 K, ±0.6 kcal/mol)

Addition of methanol to the carbonyl group with CO

substituent: molecule | product | reaction enthalpy (kcal/mol)
- hydroxy: O=C(CO)C(O)CCl | COC(O)(CO)C(O)CCl | -10.1
- chloromethyl: O=C(CCCl)C(O)CCl | COC(O)(CCCl)C(O)CCl | -9.5
- H: CC(=O)C(O)CCl | COC(C)(O)C(O)CCl | -8.8
- aminomethyl: NCCC(=O)C(O)CCl | COC(O)(CCN)C(O)CCl | -8.7
- methoxymethyl: COCCC(=O)C(O)CCl | COCCC(O)(OC)C(O)CCl | -8.6
- methylthio: CSCC(=O)C(O)CCl | COC(O)(CSC)C(O)CCl | -8.0
- methylsulfonyl: CS(=O)(=O)CC(=O)C(O)CCl | COC(O)(CS(C)(=O)=O)C(O)CCl | -8.0
- dimethylphosphino: CP(C)CC(=O)C(O)CCl | COC(O)(CP(C)C)C(O)CCl | -7.3

Bond dissociation enthalpy

substituent: molecule | product | bond dissociation enthalpy (kcal/mol)
- acetamido: CC(=O)NCC(=O)C(C)=O | CC(=O)N[CH]C(=O)C(C)=O + [H] | 77.8
- 4-aminophenyl: CC(=O)C(=O)Cc1ccc(N)cc1 | CC(=O)C(=O)[CH]c1ccc(N)cc1 + [H] | 79.2
- isopropenyl: C=C(C)CC(=O)C(C)=O | C=C(C)[CH]C(=O)C(C)=O + [H] | 81.2
- methoxy: COCC(=O)C(C)=O | CO[CH]C(=O)C(C)=O + [H] | 81.3
- 4-fluorophenyl: CC(=O)C(=O)Cc1ccc(F)cc1 | CC(=O)C(=O)[CH]c1ccc(F)cc1 + [H] | 81.8
- propynyl: CC#CCC(=O)C(C)=O | CC#C[CH]C(=O)C(C)=O + [H] | 81.9
- phenyl: CC(=O)C(=O)Cc1ccccc1 | CC(=O)C(=O)[CH]c1ccccc1 + [H] | 82.2
- phenoxy: CC(=O)C(=O)COc1ccccc1 | CC(=O)C(=O)[CH]Oc1ccccc1 + [H] | 82.9
- ethynyl: C#CCC(=O)C(C)=O | C#C[CH]C(=O)C(C)=O + [H] | 83.5
- cyclopropyl: CC(=O)C(=O)CC1CC1 | CC(=O)C(=O)[CH]C1CC1 + [H] | 85.4
- trifluoromethoxy: CC(=O)C(=O)COC(F)(F)F | CC(=O)C(=O)[CH]OC(F)(F)F + [H] | 87.9
- benzyl: CC(=O)C(=O)CCc1ccccc1 | CC(=O)C(=O)[CH]Cc1ccccc1 + [H] | 89.9
- formyl: CC(=O)C(=O)CC=O | CC(=O)C(=O)[CH]C=O + [H] | 90.3
- aminomethyl: CC(=O)C(=O)CCN | CC(=O)C(=O)[CH]CN + [H] | 91.9
- carboxymethyl: CC(=O)C(=O)CCC(=O)O | CC(=O)C(=O)[CH]CC(=O)O + [H] | 92.5
- carboxy: CC(=O)C(=O)CC(=O)O | CC(=O)C(=O)[CH]C(=O)O + [H] | 92.9
- methylsulfinyl: CC(=O)C(=O)CS(C)=O | CC(=O)C(=O)[CH]S(C)=O + [H] | 93.2
- H: CC(=O)C(C)=O | [CH2]C(=O)C(C)=O + [H] | 95.1
- methoxycarbonyl: COC(=O)CC(=O)C(C)=O | COC(=O)[CH]C(=O)C(C)=O + [H] | 95.3
- trifluoromethyl: CC(=O)C(=O)CC(F)(F)F | CC(=O)C(=O)[CH]C(F)(F)F + [H] | 97.4

Loss of hydrogen from the alcohol

- dimethylamino: CN(C)C(O)C(=O)OCc1ccccc1 | CN(C)C(=O)C(=O)OCc1ccccc1 + [H][H] | 7.2
- acetamido: CC(=O)NC(O)C(=O)OCc1ccccc1 | CC(=O)NC(=O)C(=O)OCc1ccccc1 + [H][H] | 11.8
- methylthio: CSC(O)C(=O)OCc1ccccc1 | CSC(=O)C(=O)OCc1ccccc1 + [H][H] | 13.3
- fluoro: O=C(OCc1ccccc1)C(O)F | O=C(F)C(=O)OCc1ccccc1 + [H][H] | 16.4
- acetoxy: CC(=O)OC(O)C(=O)OCc1ccccc1 | CC(=O)OC(=O)C(=O)OCc1ccccc1 + [H][H] | 18.6
- chloro: O=C(OCc1ccccc1)C(O)Cl | O=C(Cl)C(=O)OCc1ccccc1 + [H][H] | 20.6
- phenyl: O=C(OCc1ccccc1)C(O)c1ccccc1 | O=C(OCc1ccccc1)C(=O)c1ccccc1 + [H][H] | 20.6
- vinyl: C=CC(O)C(=O)OCc1ccccc1 | C=CC(=O)C(=O)OCc1ccccc1 + [H][H] | 20.8
- bromo: O=C(OCc1ccccc1)C(O)Br | O=C(Br)C(=O)OCc1ccccc1 + [H][H] | 21.4
- methyl: CC(O)C(=O)OCc1ccccc1 | CC(=O)C(=O)OCc1ccccc1 + [H][H] | 21.5
- tert-butyl: CC(C)(C)C(O)C(=O)OCc1ccccc1 | CC(C)(C)C(=O)C(=O)OCc1ccccc1 + [H][H] | 22.7
- isopropyl: CC(C)C(O)C(=O)OCc1ccccc1 | CC(C)C(=O)C(=O)OCc1ccccc1 + [H][H] | 23.0
- aminomethyl: NCC(O)C(=O)OCc1ccccc1 | NCC(=O)C(=O)OCc1ccccc1 + [H][H] | 23.1
- cyano: N#CC(O)C(=O)OCc1ccccc1 | N#CC(=O)C(=O)OCc1ccccc1 + [H][H] | 27.1
- carbamoyl: NC(=O)C(O)C(=O)OCc1ccccc1 | NC(=O)C(=O)C(=O)OCc1ccccc1 + [H][H] | 27.5
- formyl: O=CC(O)C(=O)OCc1ccccc1 | O=CC(=O)C(=O)OCc1ccccc1 + [H][H] | 28.0
- acetyl: CC(=O)C(O)C(=O)OCc1ccccc1 | CC(=O)C(=O)C(=O)OCc1ccccc1 + [H][H] | 28.1
- methoxycarbonyl: COC(=O)C(O)C(=O)OCc1ccccc1 | COC(=O)C(=O)C(=O)OCc1ccccc1 + [H][H] | 28.9
- nitro: O=C(OCc1ccccc1)C(O)[N+](=O)[O-] | O=C(OCc1ccccc1)C(=O)[N+](=O)[O-] + [H][H] | 29.4
- trifluoromethyl: O=C(OCc1ccccc1)C(O)C(F)(F)F | O=C(OCc1ccccc1)C(=O)C(F)(F)F + [H][H] | 31.5